**Bond dissociation enthalpies, calculated (isolated molecules, 298.15 K, some bonds left out, ±0.02 eV)**

**CN=C(CO)CS(C)(=O)=O**

bond: radicals formed | bond dissociation enthalpy (eV)
C-S: [CH2]C(CO)=NC + C[S](=O)=O | 2.724
C-S: CN=C(CO)C[S](=O)=O + methyl radical ([CH3]) | 3.216
C-N: methyl radical ([CH3]) + CS(=O)(=O)CC(=[N])CO | 3.261
C-H: CN=C([CH]O)CS(C)(=O)=O + hydrogen atom ([H]) | 3.548
C-O: [CH2]C(CS(C)(=O)=O)=NC + hydroxyl radical ([OH]) | 3.732
C-H: [CH2]N=C(CO)CS(C)(=O)=O + hydrogen atom ([H]) | 3.779
C-C: CN=[C]CS(C)(=O)=O + [CH2]O | 3.832
C-C: CN=[C]CO + [CH2]S(C)(=O)=O | 4.028
C-H: CN=C([CH]S(C)(=O)=O)CO + hydrogen atom ([H]) | 4.204
O-H: CN=C(C[O])CS(C)(=O)=O + hydrogen atom ([H]) | 4.736

**CN=C(CO)c1ccco1**

C-N: methyl radical ([CH3]) + [N]=C(CO)c1ccco1 | 3.375
C-H: CN=C([CH]O)c1ccco1 + hydrogen atom ([H]) | 3.481
C-H: [CH2]N=C(CO)c1ccco1 + hydrogen atom ([H]) | 3.676
C-O: [CH2]C(=NC)c1ccco1 + hydroxyl radical ([OH]) | 3.730
C-C: CN=[C]c1ccco1 + [CH2]O | 3.779
O-H: CN=C(C[O])c1ccco1 + hydrogen atom ([H]) | 4.750
C-C: CN=[C]CO + [c]1ccco1 | 4.871
C-H: CN=C(CO)c1[c]cco1 + hydrogen atom ([H]) | 5.135
C-H: CN=C(CO)c1cc[c]o1 + hydrogen atom ([H]) | 5.202
C-H: CN=C(CO)c1c[c]co1 + hydrogen atom ([H]) | 5.218